# Effects of one substituent (computed, isolated molecules, 298.15 K, from a machine-learned potential, ±0.5 kcal/mol)

## Bond dissociation enthalpy

substituent	molecule	product	bond dissociation enthalpy (kcal/mol)
methylthio	CSCC(O)(O)SC	CSC[C](O)SC + [OH]	97.6
4-methoxyphenyl	COc1ccc(CC(O)(O)SC)cc1	COc1ccc(C[C](O)SC)cc1 + [OH]	95.3
4-methylphenyl	CSC(O)(O)Cc1ccc(C)cc1	CS[C](O)Cc1ccc(C)cc1 + [OH]	95.8
H	CSC(C)(O)O	CS[C](C)O + [OH]	94.9
cyclopropyl	CSC(O)(O)CC1CC1	CS[C](O)CC1CC1 + [OH]	96.3
methoxy	COCC(O)(O)SC	COC[C](O)SC + [OH]	95.3

## Deprotonation enthalpy

substituent	molecule	product	deprotonation enthalpy (kcal/mol)
carbamoyl	CON1CCC(C(N)=O)CC1=O	CON1CC[C-](C(N)=O)CC1=O	364.7
nitro	CON1CCC([N+](=O)[O-])CC1=O	CON1CC[C-]([N+](=O)[O-])CC1=O	346.4
carboxy	CON1CCC(C(=O)O)CC1=O	CON1CC[C-](C(=O)O)CC1=O	357.5
cyano	CON1CCC(C#N)CC1=O	CON1CC[C-](C#N)CC1=O	362.4
methylsulfonyl	CON1CCC(S(C)(=O)=O)CC1=O	CON1CC[C-](S(C)(=O)=O)CC1=O	358.9
formyl	CON1CCC(C=O)CC1=O	CON1CC[C-](C=O)CC1=O	352.4
acetyl	CON1CCC(C(C)=O)CC1=O	CON1CC[C-](C(C)=O)CC1=O	357.3
methoxycarbonyl	COC(=O)C1CCN(OC)C(=O)C1	COC(=O)[C-]1CCN(OC)C(=O)C1	360.6